# Conformers, computed (gas phase, atoms numbered as in the SMILES, hydrogens last, from a machine-learned potential, ±0.004 eV)

## C=C[C@H](Br)OC(=O)Cc1ccc(C#N)cc1

conformer,shape,ΔE (eV)
1,C1-C2-C3-Br4 123°; C2-C3-O5-C6 -150°; C3-O5-C6-O7 1°; O5-C6-C8-C9 -49°; C6-C8-C9-C10 100°,0.000
2,C1-C2-C3-Br4 -112°; C2-C3-O5-C6 -162°; C3-O5-C6-O7 8°; O5-C6-C8-C9 74°; C6-C8-C9-C10 69°,0.003
3,C1-C2-C3-Br4 -114°; C2-C3-O5-C6 -155°; C3-O5-C6-O7 1°; O5-C6-C8-C9 -77°; C6-C8-C9-C10 92°,0.011
4,C1-C2-C3-Br4 -113°; C2-C3-O5-C6 -155°; C3-O5-C6-O7 1°; O5-C6-C8-C9 -77°; C6-C8-C9-C10 -81°,0.012
5,C1-C2-C3-Br4 -113°; C2-C3-O5-C6 -158°; C3-O5-C6-O7 1°; O5-C6-C8-C9 -84°; C6-C8-C9-C10 95°,0.013

## Oc1cncnn1

conformer,shape,ΔE (eV)
1,H8-O1-C2-C3 180°,0.000
2,H8-O1-C2-C3 -1°,0.239

10
Oc1cncnn1 conformer 1, 0.000 eV
O -0.677 2.101 -0.178
C -0.227 0.840 -0.145
C -0.559 0.023 0.949
N -0.124 -1.215 0.989
C 0.626 -1.593 -0.065
N 0.957 -0.853 -1.106
N 0.512 0.411 -1.143
H -0.342 2.495 -0.994
H -1.167 0.398 1.761
H 1.000 -2.606 -0.067

10
Oc1cncnn1 conformer 2, 0.239 eV
O -1.674 -0.995 1.111
C -0.603 -0.537 0.437
C -0.455 0.809 0.065
N 0.615 1.202 -0.590
C 1.502 0.228 -0.854
N 1.394 -1.048 -0.522
N 0.307 -1.444 0.146
H -2.276 -0.269 1.289
H -1.208 1.550 0.307
H 2.397 0.504 -1.390

## C[C@H](C[N+](=O)[O-])S(C)(=O)=O

conformer,shape,ΔE (eV)
1,C1-C2-C3-N4 164°; C2-C3-N4-O5 -43°; C1-C2-S7-C8 -174°,0.000
2,C1-C2-C3-N4 63°; C2-C3-N4-O5 -137°; C1-C2-S7-C8 -65°,0.001
3,C1-C2-C3-N4 67°; C2-C3-N4-O5 -119°; C1-C2-S7-C8 -164°,0.028
4,C1-C2-C3-N4 59°; C2-C3-N4-O5 -125°; C1-C2-S7-C8 57°,0.033
5,C1-C2-C3-N4 157°; C2-C3-N4-O5 151°; C1-C2-S7-C8 -77°,0.066

19
C[C@H](C[N+](=O)[O-])S(C)(=O)=O conformer 1, 0.000 eV
C -1.378 -0.799 1.522
C -0.496 -0.522 0.308
C 0.955 -0.807 0.644
N 1.821 -0.925 -0.573
O 1.376 -1.554 -1.521
O 2.921 -0.398 -0.531
S -0.758 1.201 -0.144
C 0.137 1.446 -1.645
O -0.153 2.006 0.878
O -2.153 1.339 -0.441
H -1.060 -0.201 2.375
H -2.415 -0.562 1.299
H -1.305 -1.853 1.783
H -0.812 -1.120 -0.546
H 1.034 -1.776 1.134
H 1.396 -0.035 1.267
H -0.139 2.448 -1.969
H -0.179 0.711 -2.380
H 1.207 1.399 -1.460

19
C[C@H](C[N+](=O)[O-])S(C)(=O)=O conformer 2, 0.001 eV
C 0.949 0.432 -1.093
C 0.047 0.292 0.122
C 0.829 0.116 1.414
N 1.652 1.339 1.677
O 2.799 1.170 2.052
O 1.111 2.422 1.515
S -1.020 -1.146 0.007
C -2.070 -0.795 -1.367
O -0.204 -2.279 -0.323
O -1.832 -1.166 1.189
H 1.603 1.293 -0.966
H 0.371 0.593 -2.000
H 1.557 -0.462 -1.219
H -0.622 1.146 0.231
H 1.522 -0.718 1.369
H 0.165 0.013 2.268
H -2.759 -1.636 -1.417
H -2.614 0.125 -1.178
H -1.482 -0.740 -2.278

19
C[C@H](C[N+](=O)[O-])S(C)(=O)=O conformer 3, 0.028 eV
C -1.559 -0.908 -0.655
C -0.203 -0.392 -0.192
C -0.202 -0.021 1.283
N -0.373 -1.267 2.093
O -1.351 -1.345 2.816
O 0.486 -2.126 1.963
S 0.217 1.059 -1.161
C 1.950 1.276 -0.894
O 0.034 0.724 -2.541
O -0.472 2.179 -0.587
H -1.530 -1.158 -1.711
H -2.330 -0.155 -0.493
H -1.822 -1.800 -0.088
H 0.580 -1.125 -0.390
H 0.744 0.406 1.607
H -1.024 0.640 1.531
H 2.480 0.400 -1.256
H 2.152 1.463 0.157
H 2.220 2.150 -1.482

19
C[C@H](C[N+](=O)[O-])S(C)(=O)=O conformer 4, 0.033 eV
C -1.107 1.149 -0.004
C -0.626 -0.290 0.086
C 0.322 -0.545 1.245
N -0.372 -0.207 2.528
O 0.176 0.589 3.272
O -1.444 -0.752 2.734
S 0.117 -0.858 -1.442
C 1.425 0.279 -1.786
O 0.707 -2.139 -1.177
O -0.870 -0.710 -2.468
H -1.725 1.382 0.862
H -0.271 1.847 -0.017
H -1.707 1.293 -0.899
H -1.476 -0.971 0.174
H 0.595 -1.595 1.307
H 1.208 0.083 1.216
H 2.163 0.250 -0.989
H 1.019 1.276 -1.929
H 1.867 -0.081 -2.713

## NC(=O)[C@H](c1cccc(C=O)c1N)[C@H](C(=O)O)C(F)F

conformer,shape,ΔE (eV)
1,H21-N1-C2-O3 4°; N1-C2-C4-C5 -86°; C2-C4-C5-C6 120°; C8-C9-C10-O11 -179°; C9-C12-N13-H28 -158°; hydrogen bond N13-H···O3 1.93 Å; hydrogen bond N13-H···O11 1.92 Å,0.000
2,H21-N1-C2-O3 -1°; N1-C2-C4-C5 -79°; C2-C4-C5-C6 -49°; C8-C9-C10-O11 -179°; C9-C12-N13-H28 -10°; hydrogen bond N13-H···O11 1.92 Å,0.077
3,H21-N1-C2-O3 -174°; N1-C2-C4-C5 -70°; C2-C4-C5-C6 -79°; C8-C9-C10-O11 180°; C9-C12-N13-H28 -147°; hydrogen bond N13-H···O11 1.91 Å,0.093
4,H21-N1-C2-O3 -9°; N1-C2-C4-C5 -77°; C2-C4-C5-C6 119°; C8-C9-C10-O11 -179°; C9-C12-N13-H28 -161°; hydrogen bond N13-H···O3 2.03 Å; hydrogen bond N13-H···O11 1.91 Å,0.174
5,H21-N1-C2-O3 -170°; N1-C2-C4-C5 -68°; C2-C4-C5-C6 -43°; C8-C9-C10-O11 179°; C9-C12-N13-H28 -9°; hydrogen bond N13-H···O11 1.92 Å; hydrogen bond N13-H···O16 1.94 Å,0.177